# Geometry (calculated, gas phase, Å, at the energy minimum)

## C=C[C@@H](OC(=O)CC(=C)C)C(=O)O, C9H12O4

25
C9H12O4
H 0.299 1.606 1.438
H -1.062 2.519 2.071
H 2.313 -1.904 -2.299
H 1.931 -3.545 -0.539
O -0.990 1.442 -1.687
H -1.384 -0.684 3.441
C -1.803 -0.583 2.449
C 0.822 -0.442 -1.654
H 0.388 -0.336 -2.649
C -0.561 1.549 2.107
H -2.766 -0.216 0.091
C -1.496 0.460 1.678
H -2.648 1.544 0.218
H -2.477 -1.357 2.110
C 1.791 0.717 -1.459
H 3.185 1.576 -2.352
O 1.877 1.397 -0.476
C -1.053 0.640 -0.793
C 1.565 -1.740 -1.535
C 1.357 -2.631 -0.570
O -0.190 -0.393 -0.669
O 2.578 0.849 -2.540
H 0.616 -2.465 0.198
C -2.089 0.613 0.302
H -0.203 1.381 3.120

Rotational constants (GHz): 1.152, 0.568, 0.495

## CSC=C=CC(F)(F)F, C5H5F3S

14
C5H5F3S
S 1.536 1.682 -1.348
C -0.623 0.113 -0.776
F -2.050 -2.708 0.396
H -2.224 -0.037 0.576
C 0.128 0.698 -1.672
C 1.598 1.575 0.442
C -1.350 -0.491 0.127
F -0.812 -1.865 1.939
H 2.456 2.165 0.753
C -1.030 -1.868 0.615
H -0.099 0.591 -2.725
H 0.693 1.987 0.882
H 1.729 0.543 0.759
F 0.049 -2.384 0.033

Rotational constants (GHz): 3.092, 0.640, 0.598

## CC(=O)OCC(=O)F, C4H5FO3

13
C4H5FO3
O -0.281 0.553 0.476
C 0.111 1.338 -0.628
F 1.844 1.773 -2.115
H -0.058 -1.501 2.071
O 2.280 0.254 -0.573
C 1.518 1.013 -1.051
O -0.557 -1.149 -0.964
H -1.751 -1.055 1.903
H -1.149 -2.538 1.118
H -0.547 1.194 -1.483
H 0.074 2.376 -0.310
C -0.574 -0.739 0.163
C -0.909 -1.518 1.393

Rotational constants (GHz): 4.763, 1.208, 1.184

## COC[C@@H]1C(=O)N[C@@H]1CCO, C7H13NO3

24
C7H13NO3
H -0.554 -2.608 -1.273
H 1.404 0.200 0.740
H 0.192 3.821 1.502
C -0.604 3.095 1.360
O -2.840 -0.911 -1.685
H -0.614 1.102 -2.021
H 2.826 -1.578 -0.201
C -0.772 0.463 -1.154
H 1.168 -0.477 -1.685
C 0.364 -0.582 -0.953
C -1.668 -0.752 -1.459
H 0.161 -0.987 1.146
N -0.611 -1.605 -1.343
H -1.539 3.621 1.148
C 0.952 -0.746 0.435
O 1.397 -3.057 0.080
O -0.232 2.266 0.282
H 2.053 -3.753 0.126
C -1.219 1.290 0.020
H -2.177 1.765 -0.219
C 2.006 -1.830 0.479
H 2.412 -1.917 1.489
H -1.377 0.665 0.907
H -0.730 2.514 2.279

Rotational constants (GHz): 1.295, 0.780, 0.522